# Computed electron affinities of radicals (gas phase, 298.15 K, from a machine-learned potential, ±0.5 kcal/mol)

| radical | anion | electron affinity (kcal/mol) |
| --- | --- | --- |
| [C]#CCC(Br)CN | [C-]#CCC(Br)CN | 78.4 |
| C#CCC(Br)C[NH] | C#CCC(Br)C[NH-] | 34.5 |
| [C]#CCC(Br)c1ccc(Cl)cc1 | [C-]#CCC(Br)c1ccc(Cl)cc1 | 78.9 |
| [C]#CCCC(Br)C(F)F | [C-]#CCCC(Br)C(F)F | 77.5 |
| [C]#CCCC(Br)c1ccc(C(F)(F)F)cc1 | [C-]#CCCC(Br)c1ccc(C(F)(F)F)cc1 | 80.3 |